**Reaction thermochemistry, calculated (gas phase, 298.15 K, ±0.7 kcal/mol)**

reaction: type; ΔH (kcal/mol)
C#Cc1cccc(C(=O)NC(N)Cl)c1 + Cl (hydrogen chloride) = C#Cc1cccc(C(=O)NCN)c1 + ClCl (chlorine): reverse of the chlorination of a saturated carbon; 31.1
C#Cc1cc(C(=O)NCN)cc([N+](=O)[O-])c1 + O (water) = C#Cc1cccc(C(=O)NCN)c1 + O[N+](=O)[O-] (nitric acid): reverse of the nitration of the aromatic ring with nitric acid; 28.8
C#C (acetylene) + Cc1cccc(C(=O)NCN)c1 = C#Cc1cccc(C(=O)NCN)c1 + C (methane): reverse of the exchange of groups with methane; -7.7
C#Cc1cccc(C(=O)NCN)c1Cl + Cl (hydrogen chloride) = C#Cc1cccc(C(=O)NCN)c1 + ClCl (chlorine): reverse of the chlorination of the aromatic ring; 25.6
COc1c(Cl)ccc2cc(Br)[nH]c12 + Cl (hydrogen chloride) = COc1cccc2cc(Br)[nH]c12 + ClCl (chlorine): reverse of the chlorination of the aromatic ring; 25.5
ClCOc1cccc2cc(Br)[nH]c12 + Cl (hydrogen chloride) = COc1cccc2cc(Br)[nH]c12 + ClCl (chlorine): reverse of the chlorination of a saturated carbon; 29.7
COc1ccc(Cl)c2cc(Br)[nH]c12 + Cl (hydrogen chloride) = COc1cccc2cc(Br)[nH]c12 + ClCl (chlorine): reverse of the chlorination of the aromatic ring; 29.6
COc1cccc2c([N+](=O)[O-])c(Br)[nH]c12 + O (water) = COc1cccc2cc(Br)[nH]c12 + O[N+](=O)[O-] (nitric acid): reverse of the nitration of the aromatic ring with nitric acid; 27.8
CC (ethane) + O=COC1CC(Cl)CCC1=O = CC(=O)OC1CC(Cl)CCC1=O + C (methane): reverse of the exchange of groups with methane; -10.5
CC(=O)OC1CC(Cl)CC(Cl)C1=O + Cl (hydrogen chloride) = CC(=O)OC1CC(Cl)CCC1=O + ClCl (chlorine): reverse of the chlorination of a saturated carbon; 26.5
CC(=O)OC1C=CCCC1=O + Cl (hydrogen chloride) = CC(=O)OC1CC(Cl)CCC1=O: reverse of the loss of hydrogen chloride; -16.7
CN=C1CCC(Cl)CC1OC(C)=O + O (water) = CC(=O)OC1CC(Cl)CCC1=O + CN (methylamine): reverse of the imine formation with methylamine; 0.8
CC(C)C(=O)C(N)=O = NC(=O)C(=O)C1CC1 + [H][H] (hydrogen): reverse of the opening of the three-membered ring with hydrogen; 34.6
NC(=O)C(=NO)C1CC1 + O (water) = NC(=O)C(=O)C1CC1 + NO (hydroxylamine): reverse of the oxime formation; 8.2
CN=C(C(N)=O)C1CC1 + O (water) = NC(=O)C(=O)C1CC1 + CN (methylamine): reverse of the imine formation with methylamine; -1.4
NC(=O)C(=O)C1(Cl)CC1 + Cl (hydrogen chloride) = NC(=O)C(=O)C1CC1 + ClCl (chlorine): reverse of the chlorination of a saturated carbon; 21.4
C#N (hydrogen cyanide) + Cc1c[nH]c(C(F)(F)F)n1 = N#Cc1c[nH]c(C(F)(F)F)n1 + C (methane): reverse of the exchange of groups with methane; -4.5
Cc1nc(C#N)c[nH]1 + FC(F)F (fluoroform) = N#Cc1c[nH]c(C(F)(F)F)n1 + C (methane): reverse of the exchange of groups with methane; 2.4
N#Cc1nc(C(F)(F)F)[nH]c1[N+](=O)[O-] + O (water) = N#Cc1c[nH]c(C(F)(F)F)n1 + O[N+](=O)[O-] (nitric acid): reverse of the nitration of the aromatic ring with nitric acid; 20.4
N#Cc1nc(C(F)(F)F)[nH]c1Cl + Cl (hydrogen chloride) = N#Cc1c[nH]c(C(F)(F)F)n1 + ClCl (chlorine): reverse of the chlorination of the aromatic ring; 24.0
COC(=O)CC(C)Br + O (water) = CC(Br)CC(=O)O + CO (methanol): reverse of the esterification with methanol; 5.1
CNC(=O)CC(C)Br + O (water) = CC(Br)CC(=O)O + CN (methylamine): reverse of the condensation of the acid with methylamine; 7.2
C=CCC(=O)O + Br (hydrogen bromide) = CC(Br)CC(=O)O: reverse of the loss of hydrogen bromide; -19.6
CC=CC(=O)O + Br (hydrogen bromide) = CC(Br)CC(=O)O: reverse of the loss of hydrogen bromide; -15.2
CC(C)c1cc(=O)c2c([N+](=O)[O-])cccc2o1 + O (water) = CC(C)c1cc(=O)c2ccccc2o1 + O[N+](=O)[O-] (nitric acid): reverse of the nitration of the aromatic ring with nitric acid; 21.4
CC(C)(Cl)c1cc(=O)c2ccccc2o1 + Cl (hydrogen chloride) = CC(C)c1cc(=O)c2ccccc2o1 + ClCl (chlorine): reverse of the chlorination of a saturated carbon; 29.3
CC (ethane) + CCc1cc(=O)c2ccccc2o1 = CC(C)c1cc(=O)c2ccccc2o1 + C (methane): reverse of the exchange of groups with methane; -4.1
CC(C)c1cc(=O)c2cccc(Cl)c2o1 + Cl (hydrogen chloride) = CC(C)c1cc(=O)c2ccccc2o1 + ClCl (chlorine): reverse of the chlorination of the aromatic ring; 27.3
CP(C)C(Br)(C=CB(O)O)CBr = C=C(C=CB(O)O)P(C)C + BrBr (bromine): reverse of the addition of bromine to the C=C bond; 24.0
C=C(C1CC=CCC1B(O)O)P(C)C = C=C(C=CB(O)O)P(C)C + C=CC=C (1,3-butadiene): reverse of the Diels-Alder reaction with 1,3-butadiene; 32.8
C=C(C(Br)C(Br)B(O)O)P(C)C = C=C(C=CB(O)O)P(C)C + BrBr (bromine): reverse of the addition of bromine to the C=C bond; 23.3
C=C(C=CB(O)O)P(C)CCl + Cl (hydrogen chloride) = C=C(C=CB(O)O)P(C)C + ClCl (chlorine): reverse of the chlorination of a saturated carbon; 26.9
Cc1csc(C=O)n1 + O=CO (formic acid) = O=Cc1nc(C(=O)O)cs1 + C (methane): reverse of the exchange of groups with methane; -5.7
O=Cc1nc(C(=O)O)c([N+](=O)[O-])s1 + O (water) = O=Cc1nc(C(=O)O)cs1 + O[N+](=O)[O-] (nitric acid): reverse of the nitration of the aromatic ring with nitric acid; 13.2
O=C(O)c1csc(CO)n1 = O=Cc1nc(C(=O)O)cs1 + [H][H] (hydrogen): reverse of the hydrogenation of the C=O bond; 17.3
O=Cc1nc(C(=O)O)c(Cl)s1 + Cl (hydrogen chloride) = O=Cc1nc(C(=O)O)cs1 + ClCl (chlorine): reverse of the chlorination of the aromatic ring; 21.8
N (ammonia) + N=C(CC(=O)O)OCCCl = N=C(CC(N)=O)OCCCl + O (water): reverse of the hydrolysis of the C(=O)-N bond; -3.4
N=C(CC(N)=O)OCCO + Cl (hydrogen chloride) = N=C(CC(N)=O)OCCCl + O (water): reverse of the exchange of chlorine for hydroxyl; -5.9
N=C(OCCCl)C(Cl)C(N)=O + Cl (hydrogen chloride) = N=C(CC(N)=O)OCCCl + ClCl (chlorine): reverse of the chlorination of a saturated carbon; 23.8
C=COC(=N)CC(N)=O + Cl (hydrogen chloride) = N=C(CC(N)=O)OCCCl: reverse of the loss of hydrogen chloride; -15.9
CC (ethane) + CN1CCN(C(C)(C)C)CC1 = CCN1CCN(C(C)(C)C)CC1 + C (methane): reverse of the exchange of groups with methane; -3.5
CCN1CCN(C(C)(C)C)C(Cl)C1 + Cl (hydrogen chloride) = CCN1CCN(C(C)(C)C)CC1 + ClCl (chlorine): reverse of the chlorination of a saturated carbon; 35.4
CCN1CCN(C(C)(C)CCl)CC1 + Cl (hydrogen chloride) = CCN1CCN(C(C)(C)C)CC1 + ClCl (chlorine): reverse of the chlorination of a saturated carbon; 28.1
CC(CCl)CSCC(N)=O + Cl (hydrogen chloride) = CC(C)CSCC(N)=O + ClCl (chlorine): reverse of the chlorination of a saturated carbon; 29.1
CC(C)CSC(Cl)C(N)=O + Cl (hydrogen chloride) = CC(C)CSCC(N)=O + ClCl (chlorine): reverse of the chlorination of a saturated carbon; 25.3
CC(C)CSCC(=O)O + N (ammonia) = CC(C)CSCC(N)=O + O (water): reverse of the hydrolysis of the C(=O)-N bond; -3.0
CCC (propane) + CCSCC(N)=O = CC(C)CSCC(N)=O + C (methane): reverse of the exchange of groups with methane; -4.8